Conformers of CC#CN[C@@H](C(=O)O)c1ccc(OC)cc1, computed (isolated molecules, atoms numbered as in the SMILES, hydrogens last, from a machine-learned potential, ±0.4 kJ/mol)

| conformer | shape | energy above the lowest (kJ/mol) |
| --- | --- | --- |
| 1 | C3-N4-C5-C6 -172°; N4-C5-C6-O7 28°; C5-C6-O8-H22 -176°; N4-C5-C9-C10 -65°; C11-C12-O13-C14 179° | 0.0 |
| 2 | C3-N4-C5-C6 163°; N4-C5-C6-O7 -3°; C5-C6-O8-H22 179°; N4-C5-C9-C10 143°; C11-C12-O13-C14 -179° | 0.9 |
| 3 | C3-N4-C5-C6 163°; N4-C5-C6-O7 -3°; C5-C6-O8-H22 179°; N4-C5-C9-C10 136°; C11-C12-O13-C14 0° | 1.0 |
| 4 | C3-N4-C5-C6 63°; N4-C5-C6-O7 32°; C5-C6-O8-H22 -177°; N4-C5-C9-C10 102°; C11-C12-O13-C14 -180° | 2.8 |
| 5 | C3-N4-C5-C6 64°; N4-C5-C6-O7 33°; C5-C6-O8-H22 -177°; N4-C5-C9-C10 102°; C11-C12-O13-C14 0° | 3.0 |